**Bond strengths (computed, gas phase, 298.15 K, some bonds left out, from a machine-learned potential, ±0.5 kcal/mol)**

NC(=O)c1cn[nH]c1

| bond | radicals formed | bond dissociation enthalpy (kcal/mol) |
| --- | --- | --- |
| C-N | [NH2] (amino radical) + O=[C]c1cn[nH]c1 | 98.3 |
| C-C | N[C]=O + [c]1cn[nH]c1 | 109.2 |
| N-H | [NH]C(=O)c1cn[nH]c1 + [H] (hydrogen atom) | 110.7 |
| N-H | NC(=O)C1=C[N]N=C1 + [H] (hydrogen atom) | 111.5 |
| C-H | NC(=O)c1[c]n[nH]c1 + [H] (hydrogen atom) | 116.6 |

NC(=O)c1cn[nH]n1

| bond | radicals formed | bond dissociation enthalpy (kcal/mol) |
| --- | --- | --- |
| C-N | [NH2] (amino radical) + O=[C]c1cn[nH]n1 | 102.6 |
| C-C | N[C]=O + [c]1cn[nH]n1 | 109.5 |
| N-H | NC(=O)C1=N[N]N=C1 + [H] (hydrogen atom) | 111.6 |
| N-H | [NH]C(=O)c1cn[nH]n1 + [H] (hydrogen atom) | 115.7 |
| C-H | NC(=O)c1[c]n[nH]n1 + [H] (hydrogen atom) | 121.6 |

NC(=O)c1cnc(Br)c(OC(=O)C2NCCCO2)c1

| bond | radicals formed | bond dissociation enthalpy (kcal/mol) |
| --- | --- | --- |
| C-O | NC(=O)c1cnc(Br)c([O])c1 + O=[C]C1NCCCO1 | 75.6 |
| C-Br | NC(=O)c1cn[c]c(OC(=O)C2NCCCO2)c1 + [Br] (bromine atom) | 75.7 |
| C-C | NC(=O)c1cnc(Br)c(O[C]=O)c1 + [CH]1NCCCO1 | 85.0 |
| C-H | NC(=O)c1cnc(Br)c(OC(=O)C2N[CH]CCO2)c1 + [H] (hydrogen atom) | 92.4 |
| C-H | NC(=O)c1cnc(Br)c(OC(=O)C2NCC[CH]O2)c1 + [H] (hydrogen atom) | 94.8 |
| C-N | [NH2] (amino radical) + O=[C]c1cnc(Br)c(OC(=O)C2NCCCO2)c1 | 97.5 |
| N-H | NC(=O)c1cnc(Br)c(OC(=O)C2[N]CCCO2)c1 + [H] (hydrogen atom) | 98.6 |
| C-C | N[C]=O + O=C(Oc1c[c]cnc1Br)C1NCCCO1 | 98.8 |
| C-H | NC(=O)c1cnc(Br)c(OC(=O)C2NC[CH]CO2)c1 + [H] (hydrogen atom) | 99.1 |
| C-O | NC(=O)c1c[c]c(Br)nc1 + [O]C(=O)C1NCCCO1 | 99.2 |
| C-H | NC(=O)c1[c]nc(Br)c(OC(=O)C2NCCCO2)c1 + [H] (hydrogen atom) | 104.6 |
| N-H | [NH]C(=O)c1cnc(Br)c(OC(=O)C2NCCCO2)c1 + [H] (hydrogen atom) | 109.0 |
| C-H | NC(=O)c1[c]c(OC(=O)C2NCCCO2)c(Br)nc1 + [H] (hydrogen atom) | 109.2 |